Conformers (calculated, isolated molecules, atoms numbered as in the SMILES, hydrogens last, from a machine-learned potential, ±0.4 kJ/mol):

NCCC(=O)[C@@H](O)S:

conformer  shape                                                                                                                     energy above the lowest (kJ/mol)
1          H9-N1-C2-C3 -165°; N1-C2-C3-C4 -65°; C2-C3-C4-O5 -8°; C3-C4-C6-O7 158°; C4-C6-O7-H16 24°; hydrogen bond O7-H···O5 2.05 Å  0.00
2          H9-N1-C2-C3 -166°; N1-C2-C3-C4 63°; C2-C3-C4-O5 68°; C3-C4-C6-O7 166°; C4-C6-O7-H16 14°; hydrogen bond O7-H···O5 2.01 Å   1.38
3          H9-N1-C2-C3 88°; N1-C2-C3-C4 81°; C2-C3-C4-O5 114°; C3-C4-C6-O7 -20°; C4-C6-O7-H16 58°; hydrogen bond O7-H···N1 1.80 Å    3.36
4          H9-N1-C2-C3 76°; N1-C2-C3-C4 -66°; C2-C3-C4-O5 -7°; C3-C4-C6-O7 162°; C4-C6-O7-H16 25°; hydrogen bond O7-H···O5 2.07 Å    4.61
5          H9-N1-C2-C3 84°; N1-C2-C3-C4 83°; C2-C3-C4-O5 114°; C3-C4-C6-O7 -20°; C4-C6-O7-H16 60°; hydrogen bond O7-H···N1 1.81 Å    6.36

Nc1ccc(CC(=O)[C@@H](O)[C@@H]2CO2)cc1:

conformer  shape                                                                                                                           energy above the lowest (kJ/mol)
1          H16-N1-C2-C3 157°; C4-C5-C6-C7 105°; C5-C6-C7-O8 108°; C6-C7-C9-O10 174°; C7-C9-O10-H23 2°; hydrogen bond O10-H···O8 1.98 Å     0.00
2          H16-N1-C2-C3 -157°; C4-C5-C6-C7 107°; C5-C6-C7-O8 109°; C6-C7-C9-O10 174°; C7-C9-O10-H23 3°; hydrogen bond O10-H···O8 1.97 Å    0.02
3          H16-N1-C2-C3 156°; C4-C5-C6-C7 117°; C5-C6-C7-O8 104°; C6-C7-C9-O10 -12°; C7-C9-O10-H23 158°; hydrogen bond O10-H···O13 2.13 Å  1.85
4          H16-N1-C2-C3 -27°; C4-C5-C6-C7 117°; C5-C6-C7-O8 104°; C6-C7-C9-O10 -12°; C7-C9-O10-H23 158°; hydrogen bond O10-H···O13 2.14 Å  2.59
5          H16-N1-C2-C3 -156°; C4-C5-C6-C7 69°; C5-C6-C7-O8 -23°; C6-C7-C9-O10 169°; C7-C9-O10-H23 8°; hydrogen bond O10-H···O8 1.98 Å     7.31

Nc1ccc(CC(=O)[C@@H](O)[N+](=O)[O-])cc1:

conformer  shape                                                                                                                          energy above the lowest (kJ/mol)
1          H16-N1-C2-C3 -157°; C4-C5-C6-C7 106°; C5-C6-C7-O8 114°; C6-C7-C9-O10 167°; C7-C9-O10-H23 21°; hydrogen bond O10-H···O8 2.04 Å  0.00
2          H16-N1-C2-C3 157°; C4-C5-C6-C7 107°; C5-C6-C7-O8 115°; C6-C7-C9-O10 167°; C7-C9-O10-H23 21°; hydrogen bond O10-H···O8 2.04 Å   0.12
3          H16-N1-C2-C3 -26°; C4-C5-C6-C7 -79°; C5-C6-C7-O8 -1°; C6-C7-C9-O10 167°; C7-C9-O10-H23 22°; hydrogen bond O10-H···O8 2.03 Å    9.64